**Geometry and vibrations, computed (gas phase, Å, at the energy minimum)**

CCO[C@@H]1[C@@H](Cl)CCCN1CO, C8H16ClNO2:

28
CCO[C@@H]1[C@@H](Cl)CCCN1CO
C -0.420 -3.075 -1.865
C 0.422 -2.125 -1.050
O -0.442 -1.417 -0.173
C 0.235 -0.475 0.635
C -0.850 -0.015 1.615
Cl -0.063 0.778 3.029
C -1.842 0.928 0.960
C -1.137 2.060 0.221
C -0.140 1.484 -0.777
N 0.811 0.571 -0.156
C 2.101 1.087 0.173
O 2.124 2.198 1.054
H -1.152 -2.523 -2.452
H -0.951 -3.771 -1.218
H 0.210 -3.645 -2.546
H 0.955 -1.420 -1.690
H 1.166 -2.671 -0.457
H 1.047 -0.963 1.186
H -1.344 -0.890 2.028
H -2.417 0.328 0.249
H -2.534 1.309 1.709
H -0.614 2.704 0.927
H -1.873 2.671 -0.304
H -0.684 0.943 -1.558
H 0.430 2.279 -1.255
H 2.693 0.260 0.573
H 2.578 1.458 -0.733
H 1.694 1.928 1.872

Harmonic vibrations (cm^-1): 49, 69, 77, 122, 138, 148, 185, 232, 260, 268, 311, 335, 384, 405, 453, 467, 492, 544, 654, 691, 739, 795, 824, 873, 885, 910, 925, 1013, 1015, 1030, 1041, 1061, 1083, 1124, 1131, 1147, 1169, 1191, 1209, 1224, 1242, 1269, 1299, 1326, 1341, 1354, 1368, 1374, 1393, 1397, 1402, 1404, 1432, 1441, 1456, 1480, 1491, 1493, 1499, 1510, 1513, 1538, 2995, 3015, 3018, 3030, 3042, 3049, 3054, 3059, 3094, 3098, 3103, 3110, 3129, 3129, 3134, 3782
Zero-point energy: 6.666 eV
Entropy at 298.15 K (vibrations below 60 cm^-1 counted as 60): 468.7 J/(mol K)
Rotational constants (GHz): 1.073, 0.594, 0.530

CCO[C@@H]1[C@H](Cl)CCCN1CO, C8H16ClNO2:

28
CCO[C@@H]1[C@H](Cl)CCCN1CO
C 1.761 3.030 -0.889
C 0.463 2.315 -0.613
O 0.742 1.228 0.255
C -0.385 0.455 0.551
C -0.025 -0.462 1.717
Cl 0.442 0.505 3.149
C 1.072 -1.436 1.332
C 0.605 -2.254 0.127
C 0.193 -1.325 -1.011
N -0.784 -0.313 -0.614
C -2.150 -0.658 -0.708
O -2.523 -1.655 0.263
H 1.587 3.893 -1.532
H 2.212 3.372 0.040
H 2.462 2.363 -1.387
H 0.011 1.943 -1.536
H -0.257 2.984 -0.127
H -1.230 1.095 0.833
H -0.926 -1.000 2.001
H 1.299 -2.082 2.179
H 1.973 -0.873 1.087
H -0.243 -2.877 0.412
H 1.409 -2.911 -0.211
H -0.234 -1.889 -1.841
H 1.076 -0.802 -1.383
H -2.342 -1.046 -1.710
H -2.748 0.243 -0.545
H -3.459 -1.843 0.158

Harmonic vibrations (cm^-1): 49, 66, 85, 97, 136, 143, 209, 217, 226, 254, 297, 300, 338, 356, 407, 474, 476, 549, 625, 676, 781, 815, 827, 888, 896, 915, 933, 966, 1007, 1031, 1041, 1064, 1101, 1127, 1145, 1168, 1184, 1192, 1206, 1228, 1242, 1273, 1291, 1301, 1321, 1353, 1363, 1376, 1382, 1395, 1403, 1407, 1428, 1442, 1445, 1486, 1491, 1492, 1504, 1510, 1524, 1536, 2994, 3004, 3019, 3040, 3046, 3048, 3049, 3058, 3068, 3092, 3101, 3110, 3127, 3129, 3135, 3828
Zero-point energy: 6.652 eV
Entropy at 298.15 K (vibrations below 60 cm^-1 counted as 60): 475.2 J/(mol K)
Rotational constants (GHz): 0.851, 0.696, 0.518

CCCC(=O)[C@@H](O)CF, C6H11FO2:

20
CCCC(=O)[C@@H](O)CF
C -2.629 -0.701 0.519
C -2.024 0.304 -0.451
C -0.597 0.680 -0.084
C 0.392 -0.431 -0.309
O 0.151 -1.402 -0.997
C 1.770 -0.335 0.337
O 2.547 -1.439 -0.030
C 2.531 0.917 -0.080
F 1.972 2.040 0.511
H -3.657 -0.934 0.250
H -2.632 -0.304 1.535
H -2.065 -1.633 0.519
H -2.036 -0.104 -1.462
H -2.627 1.213 -0.464
H -0.521 1.012 0.953
H -0.244 1.527 -0.680
H 1.629 -0.301 1.424
H 1.970 -1.984 -0.585
H 2.508 1.049 -1.161
H 3.561 0.827 0.255

Harmonic vibrations (cm^-1): 44, 50, 114, 131, 170, 197, 265, 305, 325, 374, 404, 473, 529, 582, 668, 770, 835, 873, 907, 1015, 1047, 1069, 1079, 1092, 1131, 1146, 1188, 1236, 1263, 1299, 1312, 1330, 1381, 1406, 1419, 1422, 1449, 1456, 1493, 1509, 1517, 1523, 1759, 3010, 3038, 3039, 3056, 3069, 3079, 3096, 3116, 3125, 3138, 3686
Zero-point energy: 4.588 eV
Entropy at 298.15 K (vibrations below 60 cm^-1 counted as 60): 417.5 J/(mol K)
Rotational constants (GHz): 2.361, 1.016, 0.780

OCC/C=C/c1cccc(C(F)(F)F)c1, C11H11F3O:

26
OCC/C=C/c1cccc(C(F)(F)F)c1
O -3.789 0.881 0.872
C -3.406 2.114 0.293
C -2.009 2.542 0.736
C -0.973 1.582 0.245
C -0.357 0.689 1.030
C 0.638 -0.306 0.612
C 1.317 -1.035 1.590
C 2.279 -1.980 1.248
C 2.578 -2.216 -0.085
C 1.901 -1.496 -1.068
C 2.192 -1.789 -2.510
F 1.570 -2.903 -2.923
F 3.500 -1.978 -2.722
F 1.796 -0.801 -3.319
C 0.941 -0.556 -0.731
H -3.091 0.246 0.692
H -3.451 2.061 -0.799
H -4.142 2.843 0.625
H -1.988 2.594 1.825
H -1.810 3.542 0.343
H -0.757 1.608 -0.818
H -0.583 0.701 2.092
H 1.092 -0.853 2.633
H 2.796 -2.528 2.022
H 3.327 -2.943 -0.365
H 0.429 -0.020 -1.517

Harmonic vibrations (cm^-1): 2, 12, 54, 79, 87, 130, 158, 208, 263, 294, 311, 331, 346, 368, 405, 437, 450, 503, 541, 585, 620, 647, 670, 708, 765, 802, 838, 878, 909, 920, 933, 940, 995, 1002, 1014, 1022, 1093, 1098, 1111, 1132, 1179, 1190, 1206, 1211, 1223, 1230, 1304, 1325, 1346, 1352, 1359, 1380, 1383, 1428, 1479, 1486, 1519, 1525, 1636, 1662, 1703, 3007, 3039, 3094, 3110, 3139, 3146, 3179, 3199, 3212, 3214, 3806
Zero-point energy: 5.451 eV
Entropy at 298.15 K (vibrations below 60 cm^-1 counted as 60): 500.3 J/(mol K)
Rotational constants (GHz): 1.028, 0.265, 0.232